## Calculated conformers (isolated molecules, atoms numbered as in the SMILES, hydrogens last, machine-learned potential, ±0.4 kJ/mol)

### N[C@H](O)C(=O)NCBr

conformer	shape	relative energy (kJ/mol)
1	H9-N1-C2-O3 -68°; N1-C2-O3-H12 -137°; N1-C2-C4-O5 143°; C2-C4-N6-C7 175°; C4-N6-C7-Br8 -88°; hydrogen bond O3-H···O5 2.03 Å	0.0
2	H9-N1-C2-O3 48°; N1-C2-O3-H12 -143°; N1-C2-C4-O5 149°; C2-C4-N6-C7 -171°; C4-N6-C7-Br8 92°; hydrogen bond O3-H···O5 2.05 Å	1.3
3	H9-N1-C2-O3 152°; N1-C2-O3-H12 -29°; N1-C2-C4-O5 -41°; C2-C4-N6-C7 171°; C4-N6-C7-Br8 -91°	8.4
4	H9-N1-C2-O3 -167°; N1-C2-O3-H12 37°; N1-C2-C4-O5 -63°; C2-C4-N6-C7 -171°; C4-N6-C7-Br8 90°	11.0
5	H9-N1-C2-O3 -59°; N1-C2-O3-H12 -111°; N1-C2-C4-O5 115°; C2-C4-N6-C7 -9°; C4-N6-C7-Br8 -81°; hydrogen bond O3-H···O5 1.97 Å	13.8

### N[C@H](O)C(=O)NCC(F)F

conformer	shape	relative energy (kJ/mol)
1	H11-N1-C2-O3 -70°; N1-C2-O3-H14 -142°; N1-C2-C4-O5 147°; C2-C4-N6-C7 -179°; C4-N6-C7-C8 -80°; hydrogen bond O3-H···O5 2.04 Å	0.0
2	H11-N1-C2-O3 48°; N1-C2-O3-H14 -143°; N1-C2-C4-O5 149°; C2-C4-N6-C7 -176°; C4-N6-C7-C8 82°; hydrogen bond O3-H···O5 2.05 Å	1.3
3	H11-N1-C2-O3 -68°; N1-C2-O3-H14 -139°; N1-C2-C4-O5 146°; C2-C4-N6-C7 177°; C4-N6-C7-C8 -108°; hydrogen bond O3-H···O5 2.02 Å	4.3
4	H11-N1-C2-O3 151°; N1-C2-O3-H14 -28°; N1-C2-C4-O5 -39°; C2-C4-N6-C7 179°; C4-N6-C7-C8 81°	7.5
5	H11-N1-C2-O3 152°; N1-C2-O3-H14 -29°; N1-C2-C4-O5 -39°; C2-C4-N6-C7 172°; C4-N6-C7-C8 -110°	12.8

### N[C@H](O)C(=O)NCF

conformer	shape	relative energy (kJ/mol)
1	H9-N1-C2-O3 49°; N1-C2-O3-H12 -138°; N1-C2-C4-O5 144°; C2-C4-N6-C7 176°; C4-N6-C7-F8 -89°; hydrogen bond O3-H···O5 2.02 Å	0.0
2	H9-N1-C2-O3 -69°; N1-C2-O3-H12 -142°; N1-C2-C4-O5 147°; C2-C4-N6-C7 -172°; C4-N6-C7-F8 93°; hydrogen bond O3-H···O5 2.04 Å	0.8
3	H9-N1-C2-O3 -167°; N1-C2-O3-H12 37°; N1-C2-C4-O5 -63°; C2-C4-N6-C7 -174°; C4-N6-C7-F8 93°	11.5
4	H9-N1-C2-O3 58°; N1-C2-O3-H12 -108°; N1-C2-C4-O5 112°; C2-C4-N6-C7 -9°; C4-N6-C7-F8 -80°; hydrogen bond O3-H···O5 1.97 Å	12.4

### N[C@H](O)C(=O)NCS

conformer	shape	relative energy (kJ/mol)
1	H9-N1-C2-O3 -67°; N1-C2-O3-H12 -137°; N1-C2-C4-O5 143°; C2-C4-N6-C7 175°; C4-N6-C7-S8 -76°; hydrogen bond O3-H···O5 2.01 Å	0.0
2	H9-N1-C2-O3 48°; N1-C2-O3-H12 -144°; N1-C2-C4-O5 151°; C2-C4-N6-C7 -172°; C4-N6-C7-S8 75°; hydrogen bond O3-H···O5 2.06 Å	1.7
3	H9-N1-C2-O3 -89°; N1-C2-O3-H12 -28°; N1-C2-C4-O5 -36°; C2-C4-N6-C7 -176°; C4-N6-C7-S8 76°; hydrogen bond N1-H···O5 2.22 Å	8.0

### N[C@H](O)C(=O)NCc1ccccc1

conformer	shape	relative energy (kJ/mol)
1	H14-N1-C2-O3 49°; N1-C2-O3-H17 -139°; N1-C2-C4-O5 145°; C2-C4-N6-C7 178°; C4-N6-C7-C8 -93°; hydrogen bond O3-H···O5 2.01 Å	0.0
2	H14-N1-C2-O3 48°; N1-C2-O3-H17 -140°; N1-C2-C4-O5 146°; C2-C4-N6-C7 179°; C4-N6-C7-C8 -91°; hydrogen bond O3-H···O5 2.01 Å	0.2
3	H14-N1-C2-O3 49°; N1-C2-O3-H17 -142°; N1-C2-C4-O5 149°; C2-C4-N6-C7 -173°; C4-N6-C7-C8 92°; hydrogen bond O3-H···O5 2.02 Å	1.3
4	H14-N1-C2-O3 49°; N1-C2-O3-H17 -139°; N1-C2-C4-O5 146°; C2-C4-N6-C7 -180°; C4-N6-C7-C8 160°; hydrogen bond O3-H···O5 2.00 Å	3.8
5	H14-N1-C2-O3 -87°; N1-C2-O3-H17 -28°; N1-C2-C4-O5 -41°; C2-C4-N6-C7 179°; C4-N6-C7-C8 -172°; hydrogen bond N1-H···O5 2.24 Å	12.4

### N[C@H](O)C(=O)NCc1ccncc1

conformer	shape	relative energy (kJ/mol)
1	H14-N1-C2-O3 48°; N1-C2-O3-H17 -140°; N1-C2-C4-O5 146°; C2-C4-N6-C7 -180°; C4-N6-C7-C8 -93°; hydrogen bond O3-H···O5 2.02 Å	0.0
2	H14-N1-C2-O3 49°; N1-C2-O3-H17 -142°; N1-C2-C4-O5 149°; C2-C4-N6-C7 -177°; C4-N6-C7-C8 100°; hydrogen bond O3-H···O5 2.03 Å	1.4
3	H14-N1-C2-O3 -87°; N1-C2-O3-H17 -28°; N1-C2-C4-O5 -40°; C2-C4-N6-C7 180°; C4-N6-C7-C8 91°; hydrogen bond N1-H···O5 2.23 Å	8.0
4	H14-N1-C2-O3 -86°; N1-C2-O3-H17 -29°; N1-C2-C4-O5 -41°; C2-C4-N6-C7 176°; C4-N6-C7-C8 -91°	8.8
5	H14-N1-C2-O3 -88°; N1-C2-O3-H17 -27°; N1-C2-C4-O5 -42°; C2-C4-N6-C7 177°; C4-N6-C7-C8 -111°	9.8